Conformers (calculated, gas phase, atoms numbered as in the SMILES, hydrogens last, from a machine-learned potential, ±0.4 kJ/mol)

c1nc2c3c(ccc2s1)CCCC3

conformer: shape | energy above the lowest (kJ/mol)
1: differs in other angles | 0.0
2: differs in other angles | 12.1

c1nc2c3c(cnc2s1)CCCC3

1: differs in other angles | 0.0
2: differs in other angles | 12.8